**Computed bonds broken and formed (isolated molecules, 298.15 K, bond dissociation enthalpies in kJ/mol, from a machine-learned potential, ±2 kJ/mol)**

C=CC=C(C(=O)CC)c1ccco1 + CCl -> C=CC=C(C(C)=O)c1ccco1 + CCCl
Broken: C-C in C=CC=C(C(=O)CC)c1ccco1 339, C-Cl in CCl 350
Formed: C-C in C=CC=C(C(C)=O)c1ccco1 342, C-Cl in CCCl 354
ΔH = 689 - 696 = -7 kJ/mol

N#CC1C=CC=C1 + C -> CC1C=CC=C1 + C#N
Broken: C-C in N#CC1C=CC=C1 417, C-H in C 438
Formed: C-C in CC1C=CC=C1 298, C-H in C#N 528
ΔH = 855 - 826 = 29 kJ/mol

ON=C(Cl)COc1ccccc1 + O -> OOc1ccccc1 + CC(Cl)=NO
Broken: O-C in ON=C(Cl)COc1ccccc1 221, O-H in O 496
Formed: O-O in OOc1ccccc1 95, C-H in CC(Cl)=NO 381
ΔH = 717 - 476 = 241 kJ/mol